Deprotonation enthalpies of C#CC1COCO1, computed (isolated molecules, 298.15 K, ±1.8 kJ/mol):

{"ion_formed": "[C-]#CC1COCO1", "atom": "C", "deprotonation_enthalpy_kj_per_mol": 1551}